Reaction thermochemistry (computed, isolated molecules, 298.15 K, ±3 kJ/mol)

reaction: heat of reaction (kJ/mol)
CS(=O)(=O)CC(=O)C=Cc1ccc(Cl)cc1 + O[N+](=O)[O-] (nitric acid) → CS(=O)(=O)CC(=O)C=Cc1ccc(Cl)cc1[N+](=O)[O-] + O (water): -102.4
CS(=O)(=O)CC(=O)C=Cc1ccc(Cl)cc1 + C#N (hydrogen cyanide) → CS(=O)(=O)CC(O)(C#N)C=Cc1ccc(Cl)cc1: -35.8
C#Cc1ccc(N)nn1 + O[N+](=O)[O-] (nitric acid) → C#Cc1cc([N+](=O)[O-])c(N)nn1 + O (water): -116.9
C#Cc1ccc(N)nn1 + ClCl (chlorine) → C#Cc1cc(Cl)c(N)nn1 + Cl (hydrogen chloride): -122.2
CSCSCCCO + ClCl (chlorine) → CSC(Cl)SCCCO + Cl (hydrogen chloride): -103.2
CSCSCCCO + C (methane) → CCO (ethanol) + CCSCSC: 19.2
CCCc1cccc(C2CO2)c1 + C (methane) → CCC (propane) + Cc1cccc(C2CO2)c1: 12.4
CCCc1cccc(C2CO2)c1 + O (water) → CCCc1cccc(C(O)CO)c1: -92.0